**Tautomers (computed, isolated molecules, 298.15 K, ±0.018 eV)**

tautomer A	tautomer B	ΔH (A to B) (eV)	ΔG (A to B) (eV)
C=C(O)CN=CC(C)C	CC(=O)CN=CC(C)C	-0.434	-0.466
CC(O)=CN=CC(C)C	CC(=O)CN=CC(C)C	-0.051	-0.083
CCC=C(O)C=CCO	CCCC(=O)C=CCO	-0.392	-0.403
C=C(O)C1C=CCOO1	CC(=O)C1C=CCOO1	-0.477	-0.508
C=C(O)C1=CCCOO1	CC(=O)C1C=CCOO1	-0.347	-0.355
CC(=O)C1=CCCOO1	CC(=O)C1C=CCOO1	0.134	0.150
CC(O)=C1C=CCOO1	CC(=O)C1C=CCOO1	-0.145	-0.153
CC(C)(F)C=CO	CC(C)(F)CC=O	-0.406	-0.402
N#Cc1nc(=S)cc[nH]1	N#Cc1nccc(S)n1	-0.559	-0.550
N#Cc1nccc(=S)[nH]1	N#Cc1nccc(S)n1	-0.146	-0.156